## Computed conformers (gas phase, atoms numbered as in the SMILES, hydrogens last, ±0.4 kJ/mol)

### CCOC(=O)CBr

conformer	shape	relative energy (kJ/mol)
1	C1-C2-O3-C4 -81°; C2-O3-C4-O5 -5°; O3-C4-C6-Br7 -83°	0.00
2	C1-C2-O3-C4 -180°; C2-O3-C4-O5 -3°; O3-C4-C6-Br7 -82°	0.36
3	C1-C2-O3-C4 83°; C2-O3-C4-O5 -2°; O3-C4-C6-Br7 -81°	1.05
4	C1-C2-O3-C4 180°; C2-O3-C4-O5 0°; O3-C4-C6-Br7 -179°	3.10
5	C1-C2-O3-C4 175°; C2-O3-C4-O5 175°; O3-C4-C6-Br7 -80°	29.69

### CC(=O)O/N=C/C(F)F

conformer	shape	relative energy (kJ/mol)
1	C1-C2-O4-N5 -180°; C2-O4-N5-C6 180°; N5-C6-C7-F8 -121°	0.00
2	C1-C2-O4-N5 -178°; C2-O4-N5-C6 -178°; N5-C6-C7-F8 -121°	0.13
3	C1-C2-O4-N5 0°; C2-O4-N5-C6 -180°; N5-C6-C7-F8 -121°	1.92
4	C1-C2-O4-N5 1°; C2-O4-N5-C6 -178°; N5-C6-C7-F8 -12°	11.34

### CC(=O)O/N=C\C(F)F

conformer	shape	relative energy (kJ/mol)
1	C1-C2-O4-N5 0°; C2-O4-N5-C6 180°; N5-C6-C7-F8 122°	0.00
2	C1-C2-O4-N5 2°; C2-O4-N5-C6 179°; N5-C6-C7-F8 92°	0.13
3	C1-C2-O4-N5 179°; C2-O4-N5-C6 177°; N5-C6-C7-F8 161°	1.35
4	C1-C2-O4-N5 -178°; C2-O4-N5-C6 -177°; N5-C6-C7-F8 -107°	1.72
5	C1-C2-O4-N5 -179°; C2-O4-N5-C6 -178°; N5-C6-C7-F8 -60°	13.64